Reaction enthalpies from bond strengths (calculated, isolated molecules, 298.15 K, bond dissociation enthalpies in kJ/mol, from a machine-learned potential, ±2 kJ/mol)

CN(C)N1CCC(Br)CC1 + Br (hydrogen bromide) → BrC1CCN(Br)CC1 + CNC (dimethylamine); broken N-N in CN(C)N1CCC(Br)CC1 242.3, Br-H in Br (hydrogen bromide) 364.7; formed N-Br in BrC1CCN(Br)CC1 203.3, N-H in CNC (dimethylamine) 392.6; ΔH 607.0 - 595.9 = 11.1 kJ/mol